# Bonds broken and formed (computed, isolated molecules, 298.15 K, bond dissociation enthalpies in kcal/mol, ±0.5 kcal/mol)

OCC=Cc1cccc(Cl)c1 + Br → OCC=CBr + Clc1ccccc1
Broken: C-C in OCC=Cc1cccc(Cl)c1 116.8, Br-H in Br 87.2
Formed: C-Br in OCC=CBr 80.1, C-H in Clc1ccccc1 112.9
ΔH = 204.0 - 193.0 = 11.0 kcal/mol